# Conformers of CC(C)(C)CN(C[C@H]1CCCC[C@@H]2OCC[C@@H]12)c1nnsc1C#N, calculated (gas phase, atoms numbered as in the SMILES, hydrogens last, machine-learned potential, ±0.1 kcal/mol)

| conformer | shape | relative energy (kcal/mol) |
| --- | --- | --- |
| 1 | C1-C2-C5-N6 62°; C2-C5-N6-C7 -90°; C5-N6-C7-C8 -107°; N6-C7-C8-C9 67°; C5-N6-C18-N19 -170° | 0.00 |
| 2 | C1-C2-C5-N6 60°; C2-C5-N6-C7 -96°; C5-N6-C7-C8 -103°; N6-C7-C8-C9 50°; C5-N6-C18-N19 9° | 0.53 |
| 3 | C1-C2-C5-N6 62°; C2-C5-N6-C7 -92°; C5-N6-C7-C8 -106°; N6-C7-C8-C9 51°; C5-N6-C18-N19 -171° | 0.57 |
| 4 | C1-C2-C5-N6 70°; C2-C5-N6-C7 -123°; C5-N6-C7-C8 80°; N6-C7-C8-C9 68°; C5-N6-C18-N19 -171° | 4.32 |
| 5 | C1-C2-C5-N6 -59°; C2-C5-N6-C7 -90°; C5-N6-C7-C8 -108°; N6-C7-C8-C9 60°; C5-N6-C18-N19 -170° | 4.65 |